# Computed vibrations (isolated molecules, harmonic)

## CC(=O)C/C(=C/C(N)=O)C1CC1, C9H13NO2

Harmonic vibrations (cm^-1): 32, 35, 60, 77, 104, 162, 173, 182, 218, 258, 281, 308, 350, 411, 485, 516, 549, 558, 640, 714, 738, 752, 789, 807, 846, 853, 866, 906, 942, 970, 1018, 1029, 1053, 1077, 1089, 1094, 1160, 1194, 1210, 1216, 1244, 1257, 1298, 1340, 1363, 1396, 1462, 1467, 1469, 1480, 1483, 1518, 1626, 1680, 1747, 1771, 3045, 3048, 3111, 3114, 3144, 3151, 3156, 3168, 3232, 3238, 3251, 3611, 3751
Zero-point energy: 130.6 kcal/mol
Entropy at 298.15 K (vibrations below 60 cm^-1 counted as 60): 479.8 J/(mol K)
Rotational constants (GHz): 1.336, 0.613, 0.478

## CC(C)[C@@H]1CCC[C@@H](c2ccccc2)N1, C14H21N

Harmonic vibrations (cm^-1): 30, 45, 65, 95, 131, 175, 209, 240, 259, 282, 295, 329, 366, 405, 411, 429, 434, 492, 533, 545, 605, 627, 669, 713, 770, 789, 797, 834, 864, 868, 888, 911, 928, 932, 935, 976, 981, 991, 1004, 1007, 1019, 1049, 1073, 1082, 1088, 1104, 1131, 1148, 1172, 1180, 1193, 1195, 1210, 1230, 1240, 1298, 1301, 1310, 1334, 1347, 1351, 1363, 1371, 1384, 1390, 1395, 1401, 1405, 1422, 1478, 1484, 1488, 1491, 1498, 1503, 1505, 1512, 1523, 1531, 1632, 1653, 2933, 3007, 3021, 3026, 3028, 3032, 3041, 3047, 3077, 3087, 3094, 3098, 3101, 3109, 3122, 3166, 3179, 3189, 3198, 3206, 3530
Zero-point energy: 203.9 kcal/mol
Entropy at 298.15 K (vibrations below 60 cm^-1 counted as 60): 491.4 J/(mol K)
Rotational constants (GHz): 1.249, 0.329, 0.300

## c1ccc(N[C@@H]2COCSC2)cc1, C10H13NOS

Harmonic vibrations (cm^-1): 40, 69, 74, 181, 195, 235, 263, 305, 345, 397, 398, 416, 438, 489, 521, 586, 620, 642, 705, 728, 761, 774, 832, 860, 866, 891, 912, 966, 975, 978, 993, 1011, 1049, 1085, 1103, 1127, 1133, 1153, 1172, 1202, 1206, 1257, 1279, 1286, 1320, 1334, 1344, 1349, 1365, 1381, 1412, 1466, 1474, 1478, 1505, 1528, 1543, 1638, 1656, 2993, 3007, 3024, 3035, 3102, 3124, 3138, 3166, 3184, 3192, 3204, 3213, 3601
Zero-point energy: 136.2 kcal/mol
Entropy at 298.15 K (vibrations below 60 cm^-1 counted as 60): 444.2 J/(mol K)
Rotational constants (GHz): 2.005, 0.322, 0.300

## O=C(NCO)c1cccc(Cl)c1, C8H8ClNO2

Harmonic vibrations (cm^-1): 45, 66, 101, 138, 166, 202, 272, 312, 336, 404, 430, 466, 494, 503, 522, 596, 669, 692, 761, 768, 824, 863, 908, 943, 1006, 1010, 1016, 1083, 1092, 1102, 1120, 1168, 1182, 1266, 1297, 1328, 1336, 1412, 1447, 1448, 1503, 1508, 1543, 1620, 1645, 1725, 3076, 3150, 3198, 3204, 3215, 3221, 3641, 3792
Zero-point energy: 95.5 kcal/mol
Entropy at 298.15 K (vibrations below 60 cm^-1 counted as 60): 437.1 J/(mol K)
Rotational constants (GHz): 1.662, 0.403, 0.335

## CC#C/C=N\OC(C)=O, C6H7NO2

Harmonic vibrations (cm^-1): 20, 41, 60, 121, 171, 196, 199, 269, 356, 375, 503, 549, 566, 580, 658, 784, 898, 916, 991, 1041, 1053, 1057, 1068, 1189, 1250, 1343, 1408, 1418, 1472, 1483, 1487, 1489, 1645, 1841, 2303, 3053, 3075, 3129, 3135, 3152, 3184, 3195
Zero-point energy: 75.4 kcal/mol
Entropy at 298.15 K (vibrations below 60 cm^-1 counted as 60): 421.1 J/(mol K)
Rotational constants (GHz): 3.568, 0.766, 0.636

## C#CCOC(=O)COC, C6H8O3

Harmonic vibrations (cm^-1): 38, 63, 72, 140, 168, 221, 247, 297, 344, 360, 450, 569, 611, 644, 688, 706, 886, 946, 970, 1034, 1046, 1054, 1176, 1184, 1218, 1245, 1310, 1321, 1395, 1420, 1467, 1483, 1487, 1499, 1522, 1824, 2185, 3006, 3010, 3091, 3094, 3108, 3148, 3154, 3464
Zero-point energy: 83.4 kcal/mol
Entropy at 298.15 K (vibrations below 60 cm^-1 counted as 60): 414.6 J/(mol K)
Rotational constants (GHz): 3.476, 0.857, 0.776